## Computed geometry (isolated molecules, Å, at the energy minimum)

31
C13H16O2
H 2.0980 -5.2378 -1.6140
H 2.3965 0.2592 2.1339
C -0.5367 1.7273 1.0817
C 2.1698 -1.5232 0.1008
C 1.1400 -0.8787 0.7839
H -3.0663 4.7109 -0.8735
O 0.2968 -4.2077 -1.5773
C 1.3369 -4.8468 -2.2912
C 1.4467 0.2944 1.6123
H -1.7804 5.2470 0.2113
H -2.8621 2.4022 0.0131
H 2.7612 -3.0943 -1.2247
H -0.5035 3.5841 -0.9320
H 1.0727 2.1647 2.4480
C 1.9356 -2.6340 -0.7052
C -1.2572 2.8279 1.3514
C -2.1636 4.3925 -0.3566
C 0.6412 -3.1319 -0.8225
C 0.6999 1.4040 1.7709
C -2.4781 3.2411 0.5947
C -0.1505 -1.4159 0.6714
C -0.3993 -2.5226 -0.1194
H 1.8026 -4.1648 -3.0045
H -0.9106 3.4999 2.1321
H -0.8772 1.0594 0.2989
H -3.2617 3.5638 1.2839
H -0.9616 -0.9780 1.2357
H 3.1795 -1.1437 0.1878
H -1.3920 -2.9416 -0.1997
O -1.2484 4.0104 -1.3654
H 0.8718 -5.6678 -2.8258

Structure: COc1ccc(/C=C\C=C\CCO)cc1

28
C12H14O2
O -1.6953 -1.3820 3.4273
H -0.5203 1.4249 0.1620
H -2.1091 0.5118 1.8168
H 1.2023 1.8673 -4.0449
C 1.4256 -0.9734 1.5227
C 1.0632 0.0522 0.6508
C -1.3383 -2.4371 4.2988
O -1.3869 2.5786 -4.6670
H -1.4385 3.1080 -3.8685
C 0.5366 -1.4912 2.4609
C 0.3786 1.3690 -3.5435
C -0.2263 0.5884 0.7799
H -2.2131 -2.6272 4.9110
H -1.6530 0.7491 -3.7045
C 1.8086 0.9450 -1.5918
H -0.7735 0.7569 -5.2355
H 2.4235 -1.3887 1.4628
C 0.5437 0.8868 -2.3023
H 0.8569 -2.2940 3.1065
C -0.9080 1.2901 -4.2951
C -1.1190 0.0919 1.7119
H -0.5007 -2.1542 4.9385
H 3.0688 0.5742 0.0192
H 2.6534 1.3083 -2.1658
C 2.0411 0.5491 -0.3255
C -0.7469 -0.9600 2.5512
H -0.2921 0.3957 -1.8169
H -1.0811 -3.3392 3.7412

Structure: COc1ccc(/C=C\C=C\CO)cc1

24
C11H11ClO
H -0.9888 -1.7050 -2.3328
C -0.2882 -0.1117 -1.0742
O -1.0316 -3.6244 -0.7052
H -1.6784 -4.3815 1.1156
C -0.2306 -2.0258 0.9453
Cl 1.4868 6.6342 -0.1150
C -0.6417 -2.3782 -0.3346
H -0.3146 0.6143 -1.8748
C 0.9826 4.0079 0.1657
H 0.8741 1.7764 1.5707
H 0.0045 -4.7710 0.6795
H 0.2309 2.6054 -1.3025
H -1.3418 -5.5377 -0.1909
C 0.9811 5.0740 -0.6414
C 0.5543 2.6981 -0.2722
C 0.1318 0.2707 0.2106
C -0.6687 -1.4094 -1.3440
H -0.1988 -2.7509 1.7433
C -1.0056 -4.6269 0.2924
H 1.3134 4.1206 1.1909
H 0.6640 5.0420 -1.6727
C 0.1505 -0.7094 1.2003
C 0.5450 1.6299 0.5465
H 0.4698 -0.4419 2.1994

Structure: COc1ccc(/C=C/C=C/Cl)cc1

24
C11H11ClO
C -0.3928 2.2348 -0.6670
H 0.4878 2.2831 1.8573
C 0.3976 0.2259 2.4095
C 0.4473 1.2149 -2.7733
H 0.8576 0.3593 -2.2526
C -0.0799 -3.3637 2.5644
C 0.2343 1.2818 1.5344
H 0.7724 0.3790 3.4112
H -1.1403 -3.4424 2.3185
O 0.2614 -2.0429 2.9380
C -0.4296 -1.2917 0.7285
H 1.0592 0.4123 -4.6465
C -0.5801 -0.2158 -0.1454
H -0.3464 3.2054 -2.5145
C -0.1400 2.2821 -1.9898
H -0.7161 -2.2794 0.4029
H -0.7354 3.1492 -0.1959
H 0.5163 -3.6998 1.7144
Cl -0.0169 2.4667 -5.1278
C 0.5752 1.2086 -4.1053
H 0.1380 -3.9838 3.4271
C -0.2381 1.0823 0.2285
C 0.0705 -1.0718 2.0081
H -1.0020 -0.3941 -1.1247

Structure: COc1ccc(/C=C\C=C/Cl)cc1

24
C11H11ClO
C -0.3792 -0.5068 -0.1098
C -1.6184 1.5328 -0.4184
H 2.1288 -0.8370 -2.3389
H -3.2206 1.7837 1.6984
H -0.3107 -1.4899 0.3344
H 1.6300 -1.0902 1.4568
C 1.7958 -0.8864 -1.3086
O -2.6530 2.3856 -0.2043
C -1.4902 0.2832 0.1794
H -0.7709 2.9372 -1.7869
H -2.2427 -0.0931 0.8547
C -0.6456 1.9711 -1.3200
C -3.6471 1.9684 0.7113
C 2.5109 -1.6581 -0.4673
C 2.9966 -2.6527 1.6993
C 0.4458 1.1728 -1.6011
H 1.1907 1.5220 -2.3042
C 0.6167 -0.0753 -0.9838
C 2.3175 -1.7655 0.9660
H -4.3595 2.7840 0.7714
H 3.6994 -3.3589 1.2835
H -4.1535 1.0678 0.3603
H 3.3366 -2.2248 -0.8814
Cl 2.8226 -2.7700 3.4090

Structure: COc1ccc(/C=C\C=C\Cl)cc1

32
C13H17OP
C -2.8954 -2.4772 -2.1636
H -4.6516 -1.4285 -1.4794
C -1.4540 -0.5302 -0.7343
C 4.6669 3.3473 1.4343
H 5.2274 2.4414 1.1972
H 0.2878 -1.5821 -1.4542
H 3.1335 0.8374 1.0860
C -2.8463 -0.5161 -0.7769
P 3.1598 2.9790 2.4229
C 1.1714 1.5895 1.0890
H 5.3100 4.0216 1.9997
C -0.7926 -1.5453 -1.4451
H -3.3817 0.2590 -0.2438
H -1.3741 1.2859 0.4357
H 0.5154 2.3871 1.4255
H -5.3179 -3.5726 -1.8952
C -1.4965 -2.5014 -2.1469
H -0.9874 -3.2803 -2.6960
H 3.1843 1.5373 4.3790
H 4.5685 2.6330 4.3698
O -3.4931 -3.4663 -2.8767
C 0.5668 0.5321 0.3074
C 2.4740 1.6376 1.4211
H 4.3846 3.8438 0.5076
H -5.2968 -2.5620 -3.3619
H -5.1931 -4.3308 -3.4976
C -3.5740 -1.4761 -1.4784
C -0.7510 0.4917 0.0357
C -4.9073 -3.4713 -2.9012
C 3.9540 1.9804 3.7494
H 4.5814 1.1863 3.3414
H 1.2269 -0.2501 -0.0506

Structure: COc1ccc(/C=C/C=C/P(C)C)cc1